# Cube of single atoms of O and P, P10O9, computed

Start (Å):
O (-0.07, 0.03, -0.06); O (1.69, 0.05, 0.02); O (3.50, 0.01, 0.01); O (3.63, 1.54, -0.02); P (3.59, 3.27, 0.03); P (2.30, 3.62, 0.08); O (0.68, 3.58, 0.00); P (-0.03, 2.55, 0.07); P (0.14, 0.06, 2.70); P (2.45, 0.11, 3.60); P (3.71, 0.61, 3.68); P (3.63, 2.27, 3.73); P (3.35, 3.60, 3.70); O (1.54, 3.67, 3.64); P (-0.07, 3.41, 3.56); O (-0.06, 1.65, 3.52); O (3.66, 0.05, 1.88); P (3.71, 3.76, 1.86); O (0.01, 3.69, 1.79)

Relaxed: P10O7 and O2 (oxygen)
Energy released: 77.9 eV, ±2%

Heated to 2200 K, 1.5 ps at each temperature: P7O3, P2O3, O2 and PO